# Isomers (computed, gas phase, 298.15 K)

## C4H5F3Si (±0.016 eV)

| isomer | relative enthalpy (eV) |
| --- | --- |
| FC(F)(F)C=C=C[SiH3] | 0.000 |
| FC(F)(F)[C@H]1C=C1[SiH3] | 0.615 |

## C13H12ClF3O (±0.012 eV)

| isomer | relative enthalpy (eV) |
| --- | --- |
| C=CO[C@H](/C=C/c1ccc(C(F)(F)F)cc1)CCl | 0.000 |
| C=CO[C@H](/C=C\c1ccc(C(F)(F)F)cc1)CCl | 0.053 |

## C11H13N5O3 (±0.013 eV)

| isomer | relative enthalpy (eV) |
| --- | --- |
| Cc1oc(/N=C/c2nnoc2N)c(CC(N)=O)c1C | 0.000 |
| Cc1oc(/N=C\c2nnoc2N)c(CC(N)=O)c1C | 0.341 |

## C14H21N3O3 (±0.013 eV)

| isomer | relative enthalpy (eV) |
| --- | --- |
| COC(=O)[C@H]1CCN[C@H](Cc2ccc(O)nc2N)CC1 | 0.038 |
| COC(=O)[C@H]1CCN[C@@H](Cc2ccc(O)nc2N)CC1 | 0.000 |

## C8H14N4O2S (±0.011 eV)

| isomer | relative enthalpy (eV) |
| --- | --- |
| CC(C)(C)O[C@H](S)O/N=C/c1ncn[nH]1 | 0.106 |
| CC(C)(C)O[C@H](S)O/N=C\c1ncn[nH]1 | 0.000 |

## C6H9F2NO (±0.009 eV)

| isomer | relative enthalpy (eV) |
| --- | --- |
| C=C(C)C/C(=N/O)C(F)F | 0.095 |
| C=C(C)C/C(=N\O)C(F)F | 0.000 |

## C12H11NO2 (±0.03 eV)

| isomer | relative enthalpy (eV) |
| --- | --- |
| N#CC(=O)/C=C/[C@H](O)Cc1ccccc1 | 0.000 |
| C#CCC(=O)/C=C\[C@H](O)c1ccncc1 | 1.583 |
| C#CC[C@H](O)/C=C\C(=O)c1ccncc1 | 1.490 |

## C16H21NO3 (±0.013 eV)

| isomer | relative enthalpy (eV) |
| --- | --- |
| COC(=O)c1cccc(C(=O)[C@@H]2CC[C@@H](CN)CC2)c1 | 0.000 |
| COC(=O)c1cccc(C(=O)[C@@H]2CC[C@H](CN)CC2)c1 | 0.044 |